**Proton affinities of O=C(Br)Cc1ccc(F)cc1 (computed, gas phase, 298.15 K, ±2 kJ/mol)**

ion formed,atom,proton affinity (kJ/mol)
[OH+]=C(Br)Cc1ccc(F)cc1,O,769